Relaxed molecules: computed positions (Å); atoms in the order of the SMILES, hydrogens last

| atom | x (Å) | y (Å) | z (Å) |
| --- | --- | --- | --- |
| Cl1 | -2.61 | -0.85 | -0.91 |
| C2 | -1.52 | -0.97 | 0.52 |
| C3 | -1.16 | 0.25 | 1.26 |
| C4 | -0.23 | -0.26 | 0.50 |
| C5 | 1.08 | -0.20 | -0.12 |
| C6 | 1.38 | 0.88 | -1.07 |
| O7 | 1.90 | 0.90 | 0.26 |
| H8 | -1.67 | -1.94 | 0.98 |
| H9 | -1.50 | 1.02 | 1.92 |
| H10 | 1.60 | -1.14 | -0.23 |
| H11 | 0.61 | 1.61 | -1.28 |
| H12 | 2.11 | 0.70 | -1.85 |

Bonds of each atom but hydrogen, with their lengths:
Cl1: C2 1.80
C2: Cl1 1.80, C3 1.47, C4 1.47, H8 1.08
C3: C2 1.47, C4 1.30, H9 1.07
C4: C2 1.47, C3 1.30, C5 1.45
C5: C4 1.45, C6 1.47, O7 1.42, H10 1.08
C6: C5 1.47, O7 1.43, H11 1.08, H12 1.08
O7: C5 1.42, C6 1.43

Double bond: C3=C4

SMILES: Cl[C@@H]1C=C1[C@H]1CO1

| atom | x (Å) | y (Å) | z (Å) |
| --- | --- | --- | --- |
| C1 | 0.87 | -4.18 | 0.50 |
| C2 | 1.83 | -3.79 | -0.34 |
| C3 | 2.25 | -2.37 | -0.58 |
| C4 | 1.65 | -1.38 | 0.37 |
| C5 | 0.82 | -0.40 | 0.01 |
| C6 | 0.26 | 0.54 | 0.97 |
| C7 | -0.59 | 1.56 | 0.72 |
| C8 | -1.11 | 1.87 | -0.60 |
| C9 | -1.95 | 2.87 | -0.92 |
| C10 | -2.50 | 3.86 | 0.02 |
| O11 | -2.30 | 3.94 | 1.21 |
| O12 | -3.31 | 4.73 | -0.63 |
| H13 | 0.31 | -3.47 | 1.09 |
| H14 | 0.62 | -5.22 | 0.62 |
| H15 | 2.36 | -4.54 | -0.91 |
| H16 | 3.34 | -2.32 | -0.51 |
| H17 | 2.00 | -2.09 | -1.61 |
| H18 | 1.92 | -1.49 | 1.42 |
| H19 | 0.55 | -0.30 | -1.03 |
| H20 | 0.58 | 0.40 | 2.00 |
| H21 | -0.92 | 2.18 | 1.53 |
| H22 | -0.80 | 1.23 | -1.41 |
| H23 | -2.26 | 2.99 | -1.95 |
| H24 | -3.63 | 5.34 | 0.05 |

Bonds of each atom but hydrogen, with their lengths:
C1: C2 1.33, H13 1.08, H14 1.08
C2: C1 1.33, C3 1.50, H15 1.08
C3: C2 1.50, C4 1.50, H16 1.09, H17 1.10
C4: C3 1.50, C5 1.33, H18 1.09
C5: C4 1.33, C6 1.46, H19 1.08
C6: C5 1.46, C7 1.35, H20 1.09
C7: C6 1.35, C8 1.45, H21 1.07
C8: C7 1.45, C9 1.34, H22 1.08
C9: C8 1.34, C10 1.47, H23 1.08
C10: C9 1.47, O11 1.21, O12 1.35
O11: C10 1.21
O12: C10 1.35, H24 0.97

Double bonds: C1=C2, C4=C5, C6=C7, C8=C9, C10=O11

SMILES: C=CC/C=C/C=C\C=C/C(=O)O

| atom | x (Å) | y (Å) | z (Å) |
| --- | --- | --- | --- |
| O1 | -0.95 | 1.25 | 0.80 |
| N2 | 0.24 | 1.57 | 0.14 |
| C3 | 0.76 | 0.52 | -0.36 |
| Si4 | 0.01 | -1.20 | -0.22 |
| H5 | -1.25 | 2.10 | 1.14 |
| H6 | 1.69 | 0.72 | -0.89 |
| H7 | -0.12 | -1.59 | 1.19 |
| H8 | -1.31 | -1.23 | -0.88 |
| H9 | 0.93 | -2.13 | -0.91 |

Bonds of each atom but hydrogen, with their lengths:
O1: N2 1.40, H5 0.96
N2: O1 1.40, C3 1.27
C3: N2 1.27, Si4 1.88, H6 1.09
Si4: C3 1.88, H7 1.47, H8 1.48, H9 1.48

Double bond: N2=C3

SMILES: O/N=C\[SiH3]

| atom | x (Å) | y (Å) | z (Å) |
| --- | --- | --- | --- |
| C1 | -2.34 | 2.53 | 0.78 |
| C2 | -2.18 | 2.15 | -0.50 |
| C3 | -3.13 | 2.54 | -1.58 |
| C4 | -1.04 | 1.28 | -0.93 |
| O5 | -1.00 | 0.89 | -2.08 |
| C6 | 0.02 | 0.91 | 0.05 |
| C7 | 0.96 | 0.04 | -0.30 |
| C8 | 2.07 | -0.38 | 0.62 |
| O9 | 2.06 | 0.31 | 1.83 |
| C10 | 1.97 | -1.88 | 0.89 |
| O11 | 1.82 | -2.32 | 2.00 |
| O12 | 2.07 | -2.61 | -0.21 |
| C13 | 1.95 | -4.02 | -0.01 |
| H14 | -3.19 | 3.14 | 1.06 |
| H15 | -1.66 | 2.25 | 1.56 |
| H16 | -2.62 | 3.08 | -2.37 |
| H17 | -3.56 | 1.65 | -2.05 |
| H18 | -3.93 | 3.16 | -1.19 |
| H19 | 0.04 | 1.35 | 1.03 |
| H20 | 0.95 | -0.40 | -1.30 |
| H21 | 3.02 | -0.22 | 0.10 |
| H22 | 1.95 | -0.36 | 2.52 |
| H23 | 0.99 | -4.26 | 0.43 |
| H24 | 2.04 | -4.47 | -0.99 |
| H25 | 2.74 | -4.37 | 0.65 |

Bonds of each atom but hydrogen, with their lengths:
C1: C2 1.34, H14 1.08, H15 1.07
C2: C1 1.34, C3 1.49, C4 1.50
C3: C2 1.49, H16 1.08, H17 1.09, H18 1.08
C4: C2 1.50, O5 1.21, C6 1.49
O5: C4 1.21
C6: C4 1.49, C7 1.33, H19 1.07
C7: C6 1.33, C8 1.50, H20 1.09
C8: C7 1.50, O9 1.39, C10 1.53, H21 1.09
O9: C8 1.39, H22 0.97
C10: C8 1.53, O11 1.20, O12 1.32
O11: C10 1.20
O12: C10 1.32, C13 1.43
C13: O12 1.43, H23 1.08, H24 1.08, H25 1.09

Double bonds: C1=C2, C4=O5, C6=C7, C10=O11

SMILES: C=C(C)C(=O)/C=C/[C@@H](O)C(=O)OC

| atom | x (Å) | y (Å) | z (Å) |
| --- | --- | --- | --- |
| O1 | 3.13 | -0.66 | 1.39 |
| C2 | 2.06 | 0.09 | 1.00 |
| C3 | 0.82 | -0.36 | 0.78 |
| C4 | -0.30 | 0.53 | 0.33 |
| C5 | -0.84 | 0.11 | -1.00 |
| C6 | -2.26 | 0.18 | -1.32 |
| O7 | -1.65 | -1.07 | -0.99 |
| H8 | 2.85 | -1.58 | 1.46 |
| H9 | 2.33 | 1.13 | 0.90 |
| H10 | 0.60 | -1.41 | 0.89 |
| H11 | 0.05 | 1.56 | 0.26 |
| H12 | -1.12 | 0.51 | 1.05 |
| H13 | -0.13 | 0.13 | -1.83 |
| H14 | -2.95 | 0.57 | -0.57 |
| H15 | -2.58 | 0.27 | -2.35 |

Bonds of each atom but hydrogen, with their lengths:
O1: C2 1.36, H8 0.96
C2: O1 1.36, C3 1.34, H9 1.08
C3: C2 1.34, C4 1.50, H10 1.08
C4: C3 1.50, C5 1.50, H11 1.09, H12 1.09
C5: C4 1.50, C6 1.46, O7 1.43, H13 1.09
C6: C5 1.46, O7 1.43, H14 1.09, H15 1.08
O7: C5 1.43, C6 1.43

Double bond: C2=C3

SMILES: O/C=C/C[C@@H]1CO1

| atom | x (Å) | y (Å) | z (Å) |
| --- | --- | --- | --- |
| C1 | -3.61 | -1.36 | -3.39 |
| C2 | -3.26 | -0.96 | -2.17 |
| C3 | -1.83 | -0.80 | -1.75 |
| O4 | -0.97 | -1.01 | -2.78 |
| C5 | 0.36 | -1.37 | -2.35 |
| C6 | 1.09 | -0.26 | -1.68 |
| C7 | 1.39 | -0.33 | -0.39 |
| O8 | 2.14 | 0.63 | 0.22 |
| C9 | 1.93 | 0.82 | 1.57 |
| C10 | 0.68 | 0.70 | 2.15 |
| C11 | 0.54 | 0.93 | 3.51 |
| C12 | 1.64 | 1.29 | 4.28 |
| C13 | 2.89 | 1.42 | 3.69 |
| C14 | 3.04 | 1.18 | 2.33 |
| N15 | -1.72 | 0.65 | -1.21 |
| O16 | -1.38 | 1.53 | -1.97 |
| O17 | -2.05 | 0.79 | -0.04 |
| H18 | -2.87 | -1.58 | -4.14 |
| H19 | -4.66 | -1.47 | -3.65 |
| H20 | -3.99 | -0.73 | -1.41 |
| H21 | -1.60 | -1.39 | -0.86 |
| H22 | 0.85 | -1.68 | -3.27 |
| H23 | 0.29 | -2.24 | -1.69 |
| H24 | 1.36 | 0.61 | -2.26 |
| H25 | 1.11 | -1.16 | 0.25 |
| H26 | -0.19 | 0.48 | 1.54 |
| H27 | -0.44 | 0.85 | 3.97 |
| H28 | 1.52 | 1.47 | 5.34 |
| H29 | 3.75 | 1.70 | 4.28 |
| H30 | 4.00 | 1.27 | 1.84 |

Bonds of each atom but hydrogen, with their lengths:
C1: C2 1.33, H18 1.08, H19 1.09
C2: C1 1.33, C3 1.50, H20 1.08
C3: C2 1.50, O4 1.36, N15 1.55, H21 1.09
O4: C3 1.36, C5 1.44
C5: O4 1.44, C6 1.49, H22 1.09, H23 1.09
C6: C5 1.49, C7 1.33, H24 1.08
C7: C6 1.33, O8 1.36, H25 1.08
O8: C7 1.36, C9 1.38
C9: O8 1.38, C10 1.38, C14 1.39
C10: C9 1.38, C11 1.39, H26 1.09
C11: C10 1.39, C12 1.39, H27 1.09
C12: C11 1.39, C13 1.39, H28 1.08
C13: C12 1.39, C14 1.39, H29 1.08
C14: C9 1.39, C13 1.39, H30 1.08
N15: C3 1.55, O16 1.21, O17 1.22
O16: N15 1.21
O17: N15 1.22

Double bonds: C1=C2, C6=C7, N15=O16
Aromatic bonds: C9:C10, C9:C14, C10:C11, C11:C12, C12:C13, C13:C14

SMILES: C=C[C@@H](OC/C=C/Oc1ccccc1)[N+](=O)[O-]